# Bond dissociation enthalpies of COc1cc(Br)no1, computed (gas phase, 298.15 K, from a machine-learned potential, ±0.5 kcal/mol)

| bond | radicals formed | bond dissociation enthalpy (kcal/mol) |
| --- | --- | --- |
| C-O | methyl radical, [CH3] + [O]c1cc(Br)no1 | 57.0 |
| C-O | methoxy radical, C[O] + Brc1c[c]on1 | 109.7 |
| C-Br | COc1c[c]no1 + bromine atom, [Br] | 82.7 |
| C-H | [CH2]Oc1cc(Br)no1 + hydrogen atom, [H] | 100.0 |
| C-H | COc1[c]c(Br)no1 + hydrogen atom, [H] | 123.0 |